Bonds broken and formed, calculated (gas phase, 298.15 K, bond dissociation enthalpies in kJ/mol, ±2 kJ/mol)

CN=C(CC(N)=O)OC + hydrogen bromide, Br -> NC(=O)CBr + CN=COC
Broken: C-C in CN=C(CC(N)=O)OC 379.1, Br-H in hydrogen bromide, Br 364.7
Formed: C-Br in NC(=O)CBr 277.2, C-H in CN=COC 428.4
ΔH = 743.8 - 705.6 = 38.2 kJ/mol